## Calculated tautomers (isolated molecules, 298.15 K, ±2 kJ/mol)

| tautomer A | tautomer B | ΔH (A to B) (kJ/mol) | ΔG (A to B) (kJ/mol) |
| --- | --- | --- | --- |
| N=C1Cc2ccc(Cl)cc2O1 | Nc1cc2ccc(Cl)cc2o1 | -3.5 | -3.7 |